# Heats of reaction (computed, isolated molecules, 298.15 K, ±0.03 eV)

reaction,type,reaction enthalpy (eV),ΔG (eV)
Clc1cccnc1C1CC1 + chlorine (ClCl) → Clc1cnc(C2CC2)c(Cl)c1 + hydrogen chloride (Cl),chlorination of the aromatic ring,-1.211,-1.191
O=CCC(=O)OCC(F)(F)F + methanol (CO) → COC(O)CC(=O)OCC(F)(F)F,addition of methanol to the carbonyl group,-0.621,-0.041
COS(=O)(=O)c1cccc(O)c1 + nitric acid (O[N+](=O)[O-]) → COS(=O)(=O)c1ccc([N+](=O)[O-])c(O)c1 + water (O),nitration of the aromatic ring with nitric acid,-1.298,-1.234